Isomers, calculated (isolated molecules, 298.15 K)

**C7H12N2O (±1.9 kJ/mol)**

| isomer | enthalpy above the lowest of these (kJ/mol) |
| --- | --- |
| CC(=O)C[C@H](N)CCC#N | 0 |
| NCC[C@H](N)c1ccco1 | 63 |
| C#CCC[C@H](N)NC(C)=O | 95 |
| C#CC[C@H](N)CNC(C)=O | 102 |
| N#C[C@](N)(CCO)C1CC1 | 110 |

**C6H12ClFN2O (±0.9 kJ/mol)**

| isomer | enthalpy above the lowest of these (kJ/mol) |
| --- | --- |
| NC[C@H]1NC[C@H](F)[C@@H]1OCCl | 0 |
| NC[C@H]1NC[C@@H](F)[C@@H]1OCCl | 1 |
| NC[C@H]1NC[C@H](F)[C@H]1OCCl | 3 |
| NC[C@H]1NC[C@@H](F)[C@H]1OCCl | 8 |

**C7H13O4P (±2 kJ/mol)**

| isomer | enthalpy above the lowest of these (kJ/mol) |
| --- | --- |
| O=P(O)(O)[C@H]1C[C@H](C2CC2)CO1 | 0 |
| CP(C)[C@H](CCC(=O)O)C(=O)O | 65 |
| CP(C)COC(=O)OC[C@H]1CO1 | 305 |

**C4H7BO3 (±0.8 kJ/mol)**

| isomer | enthalpy above the lowest of these (kJ/mol) |
| --- | --- |
| CC(=O)/C=C\B(O)O | 0 |
| CC(=O)/C=C/B(O)O | 12 |

**C7H13NO3 (±2 kJ/mol)**

| isomer | enthalpy above the lowest of these (kJ/mol) |
| --- | --- |
| CCCNC(=O)CCC(=O)O | 0 |
| CC(C)CC(=O)NCC(=O)O | 3 |
| CC(=O)CC(=O)NCCCO | 71 |
| CC(=O)CNC(=O)CCCO | 80 |
| COC/C=N\C(=O)CCCO | 229 |
| COC/C=N/C(=O)CCOC | 276 |

**C9H12O4 (±2 kJ/mol)**

| isomer | enthalpy above the lowest of these (kJ/mol) |
| --- | --- |
| COc1ccc(C(O)(O)CO)cc1 | 0 |
| CC(=O)O[C@H](CCO)c1ccco1 | 10 |
| C#CCCC(OC(C)=O)OC(C)=O | 61 |
| C#CCC[C@H](OC(C)=O)C(=O)OC | 91 |
| CO[C@](O)(C[C@@H]1CO1)c1ccco1 | 180 |